Computed reaction enthalpies from bond strengths (gas phase, 298.15 K, bond dissociation enthalpies in kJ/mol, machine-learned potential, ±2 kJ/mol)

C=COCCC(=O)O + CCl (chloromethane) -> C=COCCC(=O)OC + Cl (hydrogen chloride): ΔH 11 kJ/mol
  broken: O-H in C=COCCC(=O)O 461, C-Cl in CCl (chloromethane) 350
  formed: O-C in C=COCCC(=O)OC 369, H-Cl in Cl (hydrogen chloride) 431

CC(O[N+](=O)[O-])C1CC1 + N (ammonia) -> N[N+](=O)[O-] + CC(O)C1CC1: ΔH -35 kJ/mol
  broken: N-O in CC(O[N+](=O)[O-])C1CC1 177, N-H in N (ammonia) 449
  formed: N-N in N[N+](=O)[O-] 215, O-H in CC(O)C1CC1 446

O=Cc1cc(CO)ccn1 + Cl (hydrogen chloride) -> O=Cc1nccc(CO)c1Cl + [H][H] (hydrogen): ΔH 80 kJ/mol
  broken: C-H in O=Cc1cc(CO)ccn1 480, Cl-H in Cl (hydrogen chloride) 431
  formed: C-Cl in O=Cc1nccc(CO)c1Cl 396, H-H in [H][H] (hydrogen) 435

CC(=O)Nc1cc(OC(=O)C2CCCOC2)cnn1 + Br (hydrogen bromide) -> CC(=O)Br + Nc1cc(OC(=O)C2CCCOC2)cnn1: ΔH 44 kJ/mol
  broken: C-N in CC(=O)Nc1cc(OC(=O)C2CCCOC2)cnn1 372, Br-H in Br (hydrogen bromide) 365
  formed: C-Br in CC(=O)Br 290, N-H in Nc1cc(OC(=O)C2CCCOC2)cnn1 403

CN(C)c1cscc1S + N (ammonia) -> Nc1cscc1S + CNC (dimethylamine): ΔH 18 kJ/mol
  broken: C-N in CN(C)c1cscc1S 412, N-H in N (ammonia) 449
  formed: C-N in Nc1cscc1S 450, N-H in CNC (dimethylamine) 393

CCC1CCN(C(C)(C)C)C(=O)C1 + S (hydrogen sulfide) -> CS (methanethiol) + CCC1CCN(C(C)C)C(=O)C1: ΔH 10 kJ/mol
  broken: C-C in CCC1CCN(C(C)(C)C)C(=O)C1 343, S-H in S (hydrogen sulfide) 380
  formed: C-S in CS (methanethiol) 311, C-H in CCC1CCN(C(C)C)C(=O)C1 402